Proton affinities of CC(C)c1cscc1C#N (computed, gas phase, 298.15 K, ±2 kJ/mol):

ion formed	atom	proton affinity (kJ/mol)
CC(C)c1cscc1C#[NH+]	N	822.3